# Calculated proton affinities (gas phase, 298.15 K, from a machine-learned potential, ±0.02 eV)

## NC(CS)CC=O

ion formed: atom | proton affinity (eV)
[NH3+]C(CS)CC=O: N | 9.675

## NC(CS)CCO

[NH3+]C(CS)CCO: N | 9.905
NC(C[SH2+])CCO: S | 8.621

## NC(CS)C[N+](=O)[O-]

[NH3+]C(CS)C[N+](=O)[O-]: N | 9.294

## NCC(N)CC(F)(F)F

NCC([NH3+])CC(F)(F)F: N | 9.675
NC(C[NH3+])CC(F)(F)F: N | 9.673